## Computed reaction enthalpies from bond strengths (isolated molecules, 298.15 K, bond dissociation enthalpies in kcal/mol, ±0.5 kcal/mol)

CC(C)(C)CC(C)(C)F + hydrogen chloride, Cl -> CC(C)(C)CC(C)(C)Cl + hydrogen fluoride, F
Broken: C-F in CC(C)(C)CC(C)(C)F 112.6, Cl-H in hydrogen chloride, Cl 103.0
Formed: C-Cl in CC(C)(C)CC(C)(C)Cl 80.4, F-H in hydrogen fluoride, F 136.3
ΔH = 215.6 - 216.7 = -1.1 kcal/mol

CC(C)(C)CC(C)(C)O + ammonia, N -> methylamine, CN + CC(O)CC(C)(C)C
Broken: C-C in CC(C)(C)CC(C)(C)O 82.0, N-H in ammonia, N 107.2
Formed: C-N in methylamine, CN 84.2, C-H in CC(O)CC(C)(C)C 92.9
ΔH = 189.2 - 177.1 = 12.1 kcal/mol